Calculated reaction enthalpies from bond strengths (gas phase, 298.15 K, bond dissociation enthalpies in kcal/mol, ±0.5 kcal/mol):

COc1ccc(C(C)(C)C)[nH]1 + O (water) → CC(C)(C)O (tert-butanol) + COc1ccc[nH]1; broken C-C in COc1ccc(C(C)(C)C)[nH]1 107.7, O-H in O (water) 118.6; formed C-O in CC(C)(C)O (tert-butanol) 96.1, C-H in COc1ccc[nH]1 120.1; ΔH 226.3 - 216.2 = 10.1 kcal/mol